# Electron affinities of radicals, calculated (gas phase, 298.15 K, ±0.4 kcal/mol)

| radical | anion | electron affinity (kcal/mol) |
| --- | --- | --- |
| CC(=N[O])C1CCSC1 | CC(=N[O-])C1CCSC1 | 39.6 |
| N#C[CH]C1NC1O | N#C[CH-]C1NC1O | 42.9 |
| N#CCC1[N]C1O | N#CCC1[N-]C1O | 49.3 |
| N#CCC1NC1[O] | N#CCC1NC1[O-] | 58.1 |
| FC(F)(F)CNC[S] | FC(F)(F)CNC[S-] | 58.1 |